**Deprotonation enthalpies of CC(C)(C)c1ccc2cc(C(=O)O)oc2c1, calculated (isolated molecules, 298.15 K, machine-learned potential, ±0.6 kcal/mol)**

ion formed	atom	deprotonation enthalpy (kcal/mol)
CC(C)(C)c1ccc2cc(C(=O)[O-])oc2c1	O	335.6